Computed electron affinities of radicals (gas phase, 298.15 K, ±0.5 kcal/mol)

{"radical": "[NH]Cc1cccc(NCCO)c1", "anion": "[NH-]Cc1cccc(NCCO)c1", "electron_affinity_kcal_per_mol": 25.4}
{"radical": "[NH]Cc1ccc2nc(Br)[nH]c2c1", "anion": "[NH-]Cc1ccc2nc(Br)[nH]c2c1", "electron_affinity_kcal_per_mol": 28.8}
{"radical": "NCc1cccc([N]CCO)c1", "anion": "NCc1cccc([N-]CCO)c1", "electron_affinity_kcal_per_mol": 47.8}
{"radical": "[CH2]C(=O)C=C(C)CCl", "anion": "[CH2-]C(=O)C=C(C)CCl", "electron_affinity_kcal_per_mol": 52.8}
{"radical": "[CH2]C(=O)Nc1cc2cccc(C=C)c2[nH]1", "anion": "C=Cc1cccc2cc(NC([CH2-])=O)[nH]c12", "electron_affinity_kcal_per_mol": 55.4}
{"radical": "NCc1cccc(NCC[O])c1", "anion": "NCc1cccc(NCC[O-])c1", "electron_affinity_kcal_per_mol": 56.4}
{"radical": "C=Cc1cccc2c1[N]C(NC(C)=O)=C2", "anion": "C=Cc1cccc2cc(NC(C)=O)[n-]c12", "electron_affinity_kcal_per_mol": 62.2}
{"radical": "C=Cc1cccc2cc([N]C(C)=O)[nH]c12", "anion": "C=Cc1cccc2cc([N-]C(C)=O)[nH]c12", "electron_affinity_kcal_per_mol": 62.2}
{"radical": "O=S(=O)(c1nnno1)c1ncccc1C(O)c1nnc([S])[nH]1", "anion": "O=S(=O)(c1nnno1)c1ncccc1C(O)c1nnc([S-])[nH]1", "electron_affinity_kcal_per_mol": 73.5}
{"radical": "NCc1ccc2c(c1)[N]C(Br)=N2", "anion": "NCc1ccc2nc(Br)[n-]c2c1", "electron_affinity_kcal_per_mol": 81.4}
{"radical": "CC#CC([O])=O", "anion": "CC#CC(=O)[O-]", "electron_affinity_kcal_per_mol": 82.9}
{"radical": "O=S(=O)(c1nnno1)c1ncccc1C(O)C1=NN=C(S)[N]1", "anion": "O=S(=O)(c1nnno1)c1ncccc1C(O)c1nnc(S)[n-]1", "electron_affinity_kcal_per_mol": 91.8}